# Computed conformers (gas phase, atoms numbered as in the SMILES, hydrogens last, from a machine-learned potential, ±0.4 kJ/mol)

## CC(C)COC(=O)[C@@H](O)C=O

conformer,shape,relative energy (kJ/mol)
1,C1-C2-C4-O5 -176°; C2-C4-O5-C6 -174°; C4-O5-C6-O7 -3°; O5-C6-C8-O9 173°; C6-C8-O9-H22 6°; hydrogen bond O9-H···O7 2.04 Å,0.00
2,C1-C2-C4-O5 -62°; C2-C4-O5-C6 -172°; C4-O5-C6-O7 -2°; O5-C6-C8-O9 175°; C6-C8-O9-H22 3°; hydrogen bond O9-H···O7 2.04 Å,0.97
3,C1-C2-C4-O5 65°; C2-C4-O5-C6 -106°; C4-O5-C6-O7 -6°; O5-C6-C8-O9 169°; C6-C8-O9-H22 9°; hydrogen bond O9-H···O7 2.04 Å,1.74
4,C1-C2-C4-O5 175°; C2-C4-O5-C6 105°; C4-O5-C6-O7 -1°; O5-C6-C8-O9 173°; C6-C8-O9-H22 5°; hydrogen bond O9-H···O7 2.03 Å,3.46

## NC(=O)NC(=S)NCCl

conformer,shape,relative energy (kJ/mol)
1,H10-N1-C2-O3 12°; N1-C2-N4-C5 179°; C2-N4-C5-S6 -178°; N4-C5-N7-C8 -174°; C5-N7-C8-Cl9 88°; hydrogen bond N7-H···O3 1.83 Å,0.00
2,H10-N1-C2-O3 -12°; N1-C2-N4-C5 179°; C2-N4-C5-S6 -178°; N4-C5-N7-C8 180°; C5-N7-C8-Cl9 -170°; hydrogen bond N7-H···O3 1.86 Å,7.59
3,H10-N1-C2-O3 -6°; N1-C2-N4-C5 -5°; C2-N4-C5-S6 -7°; N4-C5-N7-C8 -7°; C5-N7-C8-Cl9 77°,15.68
4,H10-N1-C2-O3 -180°; N1-C2-N4-C5 0°; C2-N4-C5-S6 -1°; N4-C5-N7-C8 -180°; C5-N7-C8-Cl9 -180°,22.97
5,H10-N1-C2-O3 10°; N1-C2-N4-C5 -17°; C2-N4-C5-S6 171°; N4-C5-N7-C8 -172°; C5-N7-C8-Cl9 83°,28.74

15
NC(=O)NC(=S)NCCl conformer 1, 0.00 kJ/mol
N 2.0005 0.1986 2.2418
C 1.2171 0.3986 1.1430
O 1.2081 1.4501 0.5268
N 0.4778 -0.7137 0.7821
C -0.4230 -0.8479 -0.2678
S -1.2193 -2.2843 -0.4499
N -0.5457 0.2319 -1.0567
C -1.5065 0.3088 -2.0964
Cl -3.0873 0.9457 -1.5181
H 2.4155 1.0325 2.6160
H 1.7783 -0.5289 2.8956
H 0.5743 -1.5645 1.3108
H -0.0259 1.0570 -0.7722
H -1.1641 0.9960 -2.8601
H -1.6998 -0.6798 -2.4948

15
NC(=O)NC(=S)NCCl conformer 2, 7.59 kJ/mol
N -0.1619 1.4895 -2.6241
C -0.1427 0.5709 -1.6149
O -0.3060 -0.6208 -1.8077
N 0.0366 1.1276 -0.3616
C 0.0861 0.4690 0.8612
S 0.2728 1.3588 2.2497
N -0.0193 -0.8567 0.8197
C 0.0261 -1.6349 2.0309
Cl 0.1388 -3.3480 1.5907
H -0.1330 1.0969 -3.5474
H 0.2700 2.3863 -2.5001
H 0.0817 2.1277 -0.2603
H -0.1738 -1.2989 -0.0818
H -0.8729 -1.4996 2.6258
H 0.8974 -1.3677 2.6199

15
NC(=O)NC(=S)NCCl conformer 3, 15.68 kJ/mol
N 1.3399 -0.8527 2.2256
C 1.3202 -1.1201 0.9128
O 2.0576 -1.8881 0.3328
N 0.3768 -0.4125 0.1208
C -0.6209 0.4572 0.4332
S -1.1678 0.8731 1.9459
N -1.2100 1.0302 -0.6574
C -0.7964 0.8994 -2.0024
Cl -1.2510 -0.6864 -2.7551
H 1.9678 -1.4051 2.7784
H 0.5981 -0.3081 2.6437
H 0.4346 -0.7478 -0.8307
H -2.0580 1.5287 -0.4508
H -1.2737 1.6645 -2.6009
H 0.2827 0.9676 -2.0958

15
NC(=O)NC(=S)NCCl conformer 4, 22.97 kJ/mol
N 2.1440 -1.0641 -1.4969
C 1.9863 0.2257 -1.1745
O 2.7414 1.1280 -1.4729
N 0.8399 0.5703 -0.4192
C -0.2053 -0.1501 0.0887
S -0.4594 -1.7895 -0.0589
N -1.0855 0.6143 0.7663
C -2.2583 0.0522 1.3932
Cl -3.1412 1.3788 2.1703
H 1.4633 -1.7549 -1.2144
H 2.9565 -1.2950 -2.0357
H 0.8502 1.5651 -0.2523
H -0.9319 1.6011 0.8914
H -2.9106 -0.4097 0.6591
H -1.9894 -0.6720 2.1558

## OCc1ncc(/N=N/[C@@H]2CCC[C@@H]2Sc2ccccc2)[nH]1

conformer,shape,relative energy (kJ/mol)
1,H22-O1-C2-C3 -57°; O1-C2-C3-N4 84°; C5-C6-N7-N8 179°; N7-N8-C9-C10 -133°; C12-C13-S14-C15 176°,0.00
2,H22-O1-C2-C3 177°; O1-C2-C3-N4 164°; C5-C6-N7-N8 179°; N7-N8-C9-C10 -137°; C12-C13-S14-C15 176°,1.19
3,H22-O1-C2-C3 -178°; O1-C2-C3-N4 -180°; C5-C6-N7-N8 175°; N7-N8-C9-C10 -123°; C12-C13-S14-C15 -58°,2.78
4,H22-O1-C2-C3 171°; O1-C2-C3-N4 169°; C5-C6-N7-N8 -179°; N7-N8-C9-C10 -122°; C12-C13-S14-C15 -180°,7.26

## C=Cc1ccc(C(N)=O)c2ccccc12

conformer,shape,relative energy (kJ/mol)
1,C1-C2-C3-C4 40°; C5-C6-C7-N8 -39°; C6-C7-N8-H21 -174°,0.00
2,C1-C2-C3-C4 -40°; C5-C6-C7-N8 -40°; C6-C7-N8-H21 -174°,0.24
3,C1-C2-C3-C4 -40°; C5-C6-C7-N8 -136°; C6-C7-N8-H21 15°,4.04
4,C1-C2-C3-C4 -40°; C5-C6-C7-N8 135°; C6-C7-N8-H21 -15°,4.26
5,C1-C2-C3-C4 137°; C5-C6-C7-N8 40°; C6-C7-N8-H21 175°,5.99

## FC(F)(F)Oc1[nH]ccc1CC[C@@H](Cl)C1CCCCCC1

conformer,shape,relative energy (kJ/mol)
1,F1-C2-O5-C6 179°; C2-O5-C6-N7 90°; C9-C10-C11-C12 63°; C10-C11-C12-C13 63°; C11-C12-C13-Cl14 70°,0.00
2,F1-C2-O5-C6 180°; C2-O5-C6-N7 87°; C9-C10-C11-C12 90°; C10-C11-C12-C13 179°; C11-C12-C13-Cl14 69°,2.87
3,F1-C2-O5-C6 60°; C2-O5-C6-N7 91°; C9-C10-C11-C12 56°; C10-C11-C12-C13 56°; C11-C12-C13-Cl14 60°,4.51
4,F1-C2-O5-C6 180°; C2-O5-C6-N7 90°; C9-C10-C11-C12 107°; C10-C11-C12-C13 179°; C11-C12-C13-Cl14 -66°,4.77
5,F1-C2-O5-C6 -178°; C2-O5-C6-N7 90°; C9-C10-C11-C12 87°; C10-C11-C12-C13 -177°; C11-C12-C13-Cl14 176°,11.39

## CC[C@@H](Br)[Si](C)(C)C

conformer,shape,relative energy (kJ/mol)
1,C1-C2-C3-Br4 65°; C2-C3-Si5-C6 -58°,0.00
2,C1-C2-C3-Br4 -69°; C2-C3-Si5-C6 163°,3.53
3,C1-C2-C3-Br4 168°; C2-C3-Si5-C6 -175°,6.72